Calculated acidities (isolated molecules, 298.15 K, ±0.02 eV):

CC(=O)CC(C)CC(C)C

ion formed: atom | deprotonation enthalpy (eV)
CC(=O)[CH-]C(C)CC(C)C: C | 15.704
[CH2-]C(=O)CC(C)CC(C)C: C | 15.803

O=C(O)C1COOO1

O=C([O-])C1COOO1: O | 14.353

O=C(O)c1cc([N+](=O)[O-])on1

O=C([O-])c1cc([N+](=O)[O-])on1: O | 13.997